## Geometry, computed (isolated molecules, Å, at the energy minimum)

22
C9H11BrO
Br 0.0917 3.6039 1.2450
C 2.4459 -1.2993 0.9761
H 0.7123 1.2842 -0.2897
H -3.3826 0.0751 0.0444
C -1.9372 -1.5191 -0.1375
C -0.5889 -1.8366 -0.2808
H -0.3498 2.9611 -1.1204
C -1.0411 3.1443 -0.3027
C -2.3426 -0.1971 -0.0597
H -2.6769 -2.3059 -0.0917
H 3.5078 -1.5332 0.9165
C 0.3675 -0.8292 -0.3442
H 2.3288 -0.3743 1.5397
H -1.6496 4.0230 -0.4660
H -0.2790 -2.8714 -0.3412
H 1.9500 -2.0931 1.5336
H 1.9641 -2.0940 -0.9685
C 1.8328 -1.1621 -0.4170
H 2.3574 -0.3839 -0.9730
O -1.8871 2.0910 -0.0632
C -1.3856 0.8099 -0.1320
C -0.0378 0.5066 -0.2680

Structure: CCc1cccc(OCBr)c1

20
C4H9NO5S
O -0.2668 -0.9583 -1.1287
N -1.2559 -0.3878 2.2442
O 1.3084 1.2803 1.3488
H 0.3674 -2.8825 -1.4741
C 0.5880 -1.8826 -1.8418
H 0.3054 -1.7639 -2.8803
C -0.9750 0.0065 0.9001
C 0.0416 2.1353 -0.7620
H -0.9684 2.2110 -1.1551
H 0.6496 1.4518 -1.3455
S -0.0236 1.5767 0.9101
O 1.9162 -1.5463 -1.7112
H -1.8857 0.2188 0.3410
H 2.1985 -1.8090 -0.8293
H 0.5020 3.1197 -0.7120
H -0.4143 -0.7397 2.6835
C -0.1615 -1.0557 0.2028
O -0.8417 2.4897 1.6577
O 0.5265 -1.8599 0.7746
H -1.6105 0.3961 2.7770

Structure: CS(=O)(=O)[C@H](N)C(=O)OCO